Isomers, calculated (gas phase, 298.15 K, machine-learned potential, ±0.014 eV):

C15H19N3OS:

isomer: enthalpy above the lowest of these (eV)
- C[C@@]12CCO[C@]1(C#Cn1nc3c(n1)CCCC3)CCS2: 0.000
- C[C@@]12CCO[C@@]1(C#Cn1nc3c(n1)CCCC3)CCS2: 0.642

C9H9ClO:

- Cc1cccc(C(=O)CCl)c1: 0.000
- O=C(CCl)Cc1ccccc1: 0.104
- C=Cc1cccc(OCCl)c1: 0.885
- Clc1ccc([C@@H]2CCO2)cc1: 1.125

C12H14N8O3:

- O=C(Oc1c[nH]nn1)c1nnc(C(=O)[C@@]23CCNC[C@@H]2CN3)[nH]1: 0.000
- O=C(Oc1c[nH]nn1)c1nnc(C(=O)[C@@]23CCNC[C@H]2CN3)[nH]1: 0.694

C15H16N4O2:

- Cc1ccc(/C=N/O)c(NCc2nc(C)cnc2C=O)c1: 0.000
- Cc1ccc(/C=N\O)c(NCc2nc(C)cnc2C=O)c1: 0.265